Bond lengths and angles (calculated, isolated molecules, atoms numbered as in the SMILES, hydrogens last)

COCCSCc1cccs1:

{"bond": "C1-O2", "length_angstrom": 1.409}
{"bond": "O2-C3", "length_angstrom": 1.410}
{"bond": "C3-C4", "length_angstrom": 1.511}
{"bond": "C4-S5", "length_angstrom": 1.804}
{"bond": "S5-C6", "length_angstrom": 1.820}
{"bond": "C6-C7", "length_angstrom": 1.493}
{"bond": "C7:C8", "length_angstrom": 1.369}
{"bond": "C8:C9", "length_angstrom": 1.420}
{"bond": "C9:C10", "length_angstrom": 1.367}
{"bond": "C10:S11", "length_angstrom": 1.710}
{"bond": "S11:C7", "length_angstrom": 1.720}

{"angle": "C1-O2-C3", "value_degrees": 111.4}
{"angle": "O2-C3-C4", "value_degrees": 109.3}
{"angle": "C3-C4-S5", "value_degrees": 114.9}
{"angle": "C4-S5-C6", "value_degrees": 101.3}
{"angle": "S5-C6-C7", "value_degrees": 113.7}
{"angle": "C6-C7-C8", "value_degrees": 128.4}
{"angle": "C6-C7-S11", "value_degrees": 120.9}
{"angle": "C8-C7-S11", "value_degrees": 110.7}
{"angle": "C7-C8-C9", "value_degrees": 113.0}
{"angle": "C8-C9-C10", "value_degrees": 112.4}
{"angle": "C9-C10-S11", "value_degrees": 111.5}
{"angle": "C10-S11-C7", "value_degrees": 92.4}

COCCSCc1ccncc1:

{"bond": "C1-O2", "length_angstrom": 1.410}
{"bond": "O2-C3", "length_angstrom": 1.412}
{"bond": "C3-C4", "length_angstrom": 1.511}
{"bond": "C4-S5", "length_angstrom": 1.805}
{"bond": "S5-C6", "length_angstrom": 1.818}
{"bond": "C6-C7", "length_angstrom": 1.498}
{"bond": "C7:C8", "length_angstrom": 1.391}
{"bond": "C8:C9", "length_angstrom": 1.392}
{"bond": "C9:N10", "length_angstrom": 1.333}
{"bond": "N10:C11", "length_angstrom": 1.338}
{"bond": "C11:C12", "length_angstrom": 1.387}
{"bond": "C12:C7", "length_angstrom": 1.393}

{"angle": "C1-O2-C3", "value_degrees": 111.4}
{"angle": "O2-C3-C4", "value_degrees": 109.4}
{"angle": "C3-C4-S5", "value_degrees": 115.0}
{"angle": "C4-S5-C6", "value_degrees": 101.8}
{"angle": "S5-C6-C7", "value_degrees": 112.8}
{"angle": "C6-C7-C8", "value_degrees": 121.1}
{"angle": "C6-C7-C12", "value_degrees": 121.6}
{"angle": "C8-C7-C12", "value_degrees": 117.4}
{"angle": "C7-C8-C9", "value_degrees": 119.1}
{"angle": "C8-C9-N10", "value_degrees": 123.9}
{"angle": "C9-N10-C11", "value_degrees": 116.5}
{"angle": "N10-C11-C12", "value_degrees": 123.9}
{"angle": "C11-C12-C7", "value_degrees": 119.2}

COCSCC(F)(F)F:

{"bond": "C1-O2", "length_angstrom": 1.416}
{"bond": "O2-C3", "length_angstrom": 1.395}
{"bond": "C3-S4", "length_angstrom": 1.819}
{"bond": "S4-C5", "length_angstrom": 1.799}
{"bond": "C5-C6", "length_angstrom": 1.508}
{"bond": "C6-F7", "length_angstrom": 1.334}
{"bond": "C6-F8", "length_angstrom": 1.338}
{"bond": "C6-F9", "length_angstrom": 1.340}

{"angle": "C1-O2-C3", "value_degrees": 113.2}
{"angle": "O2-C3-S4", "value_degrees": 114.4}
{"angle": "C3-S4-C5", "value_degrees": 98.7}
{"angle": "S4-C5-C6", "value_degrees": 114.1}
{"angle": "C5-C6-F7", "value_degrees": 112.3}
{"angle": "C5-C6-F8", "value_degrees": 112.3}
{"angle": "C5-C6-F9", "value_degrees": 110.1}
{"angle": "F7-C6-F8", "value_degrees": 107.4}
{"angle": "F7-C6-F9", "value_degrees": 107.3}
{"angle": "F8-C6-F9", "value_degrees": 107.1}